# Conformers, computed (isolated molecules, atoms numbered as in the SMILES, hydrogens last, machine-learned potential, ±0.004 eV)

## CP(C)CC(=O)/N=C\Br

| conformer | shape | energy above the lowest (eV) |
| --- | --- | --- |
| 1 | C1-P2-C4-C5 -45°; P2-C4-C5-O6 -80°; C4-C5-N7-C8 98° | 0.000 |
| 2 | C1-P2-C4-C5 73°; P2-C4-C5-O6 -103°; C4-C5-N7-C8 -111° | 0.022 |
| 3 | C1-P2-C4-C5 -173°; P2-C4-C5-O6 92°; C4-C5-N7-C8 -96° | 0.050 |
| 4 | C1-P2-C4-C5 -59°; P2-C4-C5-O6 -88°; C4-C5-N7-C8 -130° | 0.069 |
| 5 | C1-P2-C4-C5 179°; P2-C4-C5-O6 -97°; C4-C5-N7-C8 94° | 0.073 |

## C#C/C(=C\CCO)C1CC1

| conformer | shape | energy above the lowest (eV) |
| --- | --- | --- |
| 1 | C3-C4-C5-C6 108°; C4-C5-C6-O7 -66°; C5-C6-O7-H17 47°; C2-C3-C8-C9 84° | 0.000 |
| 2 | C3-C4-C5-C6 -106°; C4-C5-C6-O7 66°; C5-C6-O7-H17 -45°; C2-C3-C8-C9 155° | 0.002 |
| 3 | C3-C4-C5-C6 -121°; C4-C5-C6-O7 -62°; C5-C6-O7-H17 178°; C2-C3-C8-C9 154° | 0.021 |
| 4 | C3-C4-C5-C6 -121°; C4-C5-C6-O7 -63°; C5-C6-O7-H17 177°; C2-C3-C8-C9 -155° | 0.024 |
| 5 | C3-C4-C5-C6 -94°; C4-C5-C6-O7 -176°; C5-C6-O7-H17 -64°; C2-C3-C8-C9 -154° | 0.031 |

## NCCNC(=O)c1cccc([N+](=O)[O-])c1

| conformer | shape | energy above the lowest (eV) |
| --- | --- | --- |
| 1 | H16-N1-C2-C3 -74°; N1-C2-C3-N4 -54°; C2-C3-N4-C5 -163°; C3-N4-C5-O6 4°; N4-C5-C7-C8 164° | 0.000 |
| 2 | H16-N1-C2-C3 -73°; N1-C2-C3-N4 -54°; C2-C3-N4-C5 -150°; C3-N4-C5-O6 1°; N4-C5-C7-C8 -172° | 0.010 |
| 3 | H16-N1-C2-C3 -73°; N1-C2-C3-N4 -54°; C2-C3-N4-C5 -141°; C3-N4-C5-O6 -2°; N4-C5-C7-C8 -161° | 0.010 |
| 4 | H16-N1-C2-C3 -74°; N1-C2-C3-N4 -55°; C2-C3-N4-C5 -136°; C3-N4-C5-O6 -4°; N4-C5-C7-C8 21° | 0.044 |
| 5 | H16-N1-C2-C3 -58°; N1-C2-C3-N4 -61°; C2-C3-N4-C5 -82°; C3-N4-C5-O6 1°; N4-C5-C7-C8 160° | 0.103 |

## Cc1ccc([C@H]2CC[C@H](C(=O)O)C2=O)cc1

| conformer | shape | energy above the lowest (eV) |
| --- | --- | --- |
| 1 | C4-C5-C6-C7 -70°; C8-C9-C10-O11 20°; C9-C10-O12-H28 12°; hydrogen bond O12-H···O14 1.85 Å | 0.000 |
| 2 | C4-C5-C6-C7 -1°; C8-C9-C10-O11 21°; C9-C10-O12-H28 11°; hydrogen bond O12-H···O14 1.85 Å | 0.009 |
| 3 | C4-C5-C6-C7 -2°; C8-C9-C10-O11 -34°; C9-C10-O12-H28 176° | 0.047 |
| 4 | C4-C5-C6-C7 -114°; C8-C9-C10-O11 18°; C9-C10-O12-H28 12°; hydrogen bond O12-H···O14 1.89 Å | 0.061 |
| 5 | C4-C5-C6-C7 108°; C8-C9-C10-O11 123°; C9-C10-O12-H28 -178° | 0.072 |

## C=C([C@H]1CC[C@H]1NS(=O)(=O)c1ccccn1)C(F)(F)F

| conformer | shape | energy above the lowest (eV) |
| --- | --- | --- |
| 1 | C1-C2-C3-C4 -15°; C5-C6-N7-S8 -89°; C6-N7-S8-O9 -180°; N7-S8-C11-C12 133°; C1-C2-C17-F18 -3° | 0.000 |
| 2 | C1-C2-C3-C4 -17°; C5-C6-N7-S8 -137°; C6-N7-S8-O9 43°; N7-S8-C11-C12 -124°; C1-C2-C17-F18 132° | 0.024 |
| 3 | C1-C2-C3-C4 -4°; C5-C6-N7-S8 -89°; C6-N7-S8-O9 172°; N7-S8-C11-C12 -120°; C1-C2-C17-F18 2° | 0.055 |
| 4 | C1-C2-C3-C4 -31°; C5-C6-N7-S8 -162°; C6-N7-S8-O9 177°; N7-S8-C11-C12 -135°; C1-C2-C17-F18 -10° | 0.103 |

## CC(=O)[C@@H]1C=C[C@H](Oc2ccccc2)C=C1

| conformer | shape | energy above the lowest (eV) |
| --- | --- | --- |
| 1 | C1-C2-C4-C5 45°; C6-C7-O8-C9 159°; C7-O8-C9-C10 179° | 0.000 |
| 2 | C1-C2-C4-C5 46°; C6-C7-O8-C9 77°; C7-O8-C9-C10 2° | 0.001 |
| 3 | C1-C2-C4-C5 44°; C6-C7-O8-C9 79°; C7-O8-C9-C10 -180° | 0.002 |
| 4 | C1-C2-C4-C5 -48°; C6-C7-O8-C9 78°; C7-O8-C9-C10 1° | 0.064 |
| 5 | C1-C2-C4-C5 62°; C6-C7-O8-C9 -64°; C7-O8-C9-C10 178° | 0.074 |